## Computed enthalpies of isomers (isolated molecules, 298.15 K, machine-learned potential, ±0.3 kcal/mol)

### C6H11FN2

isomer: ΔH relative to the lowest isomer listed (kcal/mol)
- CCC[C@](N)(C#N)CF: 0.0
- N#CCC[C@H](CN)CF: 1.4
- C=C[C@H](CF)N/C=C\N: 26.6
- C=CN1CCN(F)CC1: 56.2

### C11H10BFN2O5

- OB(O)[C@H](O)c1cc(F)oc1/C=C/c1cnnc(O)c1: 0.0
- OB(O)[C@H](O)c1cc(F)oc1/C=C\c1cnnc(O)c1: 2.3

### C6H6FN3O

- O[C@H]1c2cnnnc2C[C@H]1F: 0.0
- O[C@H]1c2cnnnc2C[C@@H]1F: 1.2